**Computed electron affinities of radicals (gas phase, 298.15 K, ±0.02 eV)**

radical: anion | electron affinity (eV)
C#Cc1cc(C([NH])=O)no1: C#Cc1cc(C([NH-])=O)no1 | 3.419